**Vibrations, calculated (isolated molecules, harmonic)**

FC(F)[C@H]1CC[C@@H](Oc2ccccc2)C1, C12H14F2O

Harmonic vibrations (cm^-1): 22, 59, 62, 72, 117, 188, 195, 242, 311, 333, 355, 395, 420, 460, 468, 518, 565, 586, 622, 662, 704, 760, 767, 820, 834, 842, 869, 901, 914, 940, 978, 979, 997, 1004, 1016, 1030, 1039, 1050, 1097, 1102, 1110, 1130, 1142, 1171, 1195, 1219, 1227, 1253, 1267, 1276, 1311, 1323, 1330, 1347, 1356, 1363, 1368, 1391, 1394, 1446, 1483, 1491, 1496, 1510, 1532, 1636, 1651, 3054, 3059, 3069, 3072, 3081, 3097, 3119, 3122, 3130, 3184, 3190, 3202, 3211, 3220
Zero-point energy: 6.541 eV
Entropy at 298.15 K (vibrations below 60 cm^-1 counted as 60): 476.9 J/(mol K)
Rotational constants (GHz): 0.988, 0.372, 0.327

FC(F)[C@H]1CC[C@H](c2ccncc2)C1, C11H13F2N

Harmonic vibrations (cm^-1): 10, 37, 76, 99, 153, 168, 234, 261, 303, 365, 385, 393, 467, 539, 560, 576, 615, 654, 680, 758, 782, 831, 863, 884, 903, 940, 955, 974, 982, 1004, 1010, 1015, 1081, 1090, 1094, 1100, 1108, 1133, 1158, 1169, 1223, 1234, 1243, 1254, 1270, 1295, 1309, 1319, 1332, 1343, 1354, 1371, 1388, 1395, 1448, 1453, 1496, 1500, 1514, 1532, 1610, 1648, 3027, 3042, 3048, 3052, 3060, 3078, 3111, 3118, 3121, 3167, 3169, 3184, 3189
Zero-point energy: 6.094 eV
Entropy at 298.15 K (vibrations below 60 cm^-1 counted as 60): 457.9 J/(mol K)
Rotational constants (GHz): 1.828, 0.300, 0.284

FC(F)[C@H]1CC[C@@H](c2ccncc2)C1, C11H13F2N

Harmonic vibrations (cm^-1): 26, 41, 73, 119, 128, 200, 247, 266, 296, 334, 386, 409, 491, 531, 556, 630, 654, 678, 690, 761, 797, 832, 854, 880, 887, 938, 953, 964, 981, 1004, 1008, 1009, 1040, 1064, 1091, 1097, 1106, 1126, 1164, 1191, 1215, 1228, 1242, 1257, 1265, 1293, 1304, 1321, 1346, 1349, 1355, 1378, 1403, 1410, 1422, 1449, 1494, 1498, 1512, 1533, 1609, 1648, 3026, 3055, 3058, 3073, 3078, 3097, 3100, 3116, 3126, 3168, 3170, 3187, 3189
Zero-point energy: 6.105 eV
Entropy at 298.15 K (vibrations below 60 cm^-1 counted as 60): 455.3 J/(mol K)
Rotational constants (GHz): 1.534, 0.354, 0.328